**Proton affinities, computed (gas phase, 298.15 K, ±2 kJ/mol)**

CN(C)C1CC(F)CCC1=O

ion formed: atom | proton affinity (kJ/mol)
- C[NH+](C)C1CC(F)CCC1=O: N | 968.4

OCc1cccc(NCC(F)(F)F)c1

- OCc1cccc([NH2+]CC(F)(F)F)c1: N | 888.2
- [OH2+]Cc1cccc(NCC(F)(F)F)c1: O | 811.9